Calculated reaction enthalpies from bond strengths (isolated molecules, 298.15 K, bond dissociation enthalpies in kcal/mol, from a machine-learned potential, ±0.6 kcal/mol)

N#CC(O)(CCCl)C(=O)O + N -> NC(=O)O + N#CC(O)CCCl
Broken: C-C in N#CC(O)(CCCl)C(=O)O 75.8, N-H in N 107.2
Formed: C-N in NC(=O)O 104.0, C-H in N#CC(O)CCCl 86.7
ΔH = 183.0 - 190.7 = -7.7 kcal/mol

N#Cc1ccc(C(O)CC(=O)CBr)cc1 + Br -> BrCBr + N#Cc1ccc(C(O)CC=O)cc1
Broken: C-C in N#Cc1ccc(C(O)CC(=O)CBr)cc1 82.5, Br-H in Br 87.2
Formed: C-Br in BrCBr 65.5, C-H in N#Cc1ccc(C(O)CC=O)cc1 90.3
ΔH = 169.7 - 155.8 = 13.9 kcal/mol